## Conformers, computed (isolated molecules, atoms numbered as in the SMILES, hydrogens last, ±0.1 kcal/mol)

### CS(=O)(=O)N[C@@H](C(=O)O)S(C)(=O)=O

conformer: shape | energy above the lowest (kcal/mol)
- 1: C1-S2-N5-C6 109°; S2-N5-C6-C7 133°; N5-C6-C7-O8 5°; C6-C7-O9-H19 -177°; N5-C6-S10-C11 159° | 0.00
- 2: C1-S2-N5-C6 105°; S2-N5-C6-C7 129°; N5-C6-C7-O8 -173°; C6-C7-O9-H19 177°; N5-C6-S10-C11 168° | 0.54
- 3: C1-S2-N5-C6 -73°; S2-N5-C6-C7 110°; N5-C6-C7-O8 4°; C6-C7-O9-H19 -177°; N5-C6-S10-C11 50° | 1.02
- 4: C1-S2-N5-C6 81°; S2-N5-C6-C7 126°; N5-C6-C7-O8 172°; C6-C7-O9-H19 0°; N5-C6-S10-C11 -173° | 1.71
- 5: C1-S2-N5-C6 110°; S2-N5-C6-C7 -48°; N5-C6-C7-O8 -43°; C6-C7-O9-H19 177°; N5-C6-S10-C11 -78° | 3.22

### CS(=O)(=O)COC(=S)Cc1ccccc1

- 1: C1-S2-C5-O6 64°; S2-C5-O6-C7 -105°; C5-O6-C7-S8 -9°; O6-C7-C9-C10 -79°; C7-C9-C10-C11 -91° | 0.00
- 2: C1-S2-C5-O6 -66°; S2-C5-O6-C7 105°; C5-O6-C7-S8 9°; O6-C7-C9-C10 80°; C7-C9-C10-C11 94° | 0.02
- 3: C1-S2-C5-O6 54°; S2-C5-O6-C7 95°; C5-O6-C7-S8 13°; O6-C7-C9-C10 57°; C7-C9-C10-C11 -116° | 1.09
- 4: C1-S2-C5-O6 -61°; S2-C5-O6-C7 165°; C5-O6-C7-S8 6°; O6-C7-C9-C10 63°; C7-C9-C10-C11 74° | 1.29

### O/C=C/[C@@H]1C[C@@H]1[C@@H]1CO1

- 1: H10-O1-C2-C3 0°; C2-C3-C4-C5 -148°; C5-C6-C7-C8 54° | 0.00
- 2: H10-O1-C2-C3 1°; C2-C3-C4-C5 -30°; C5-C6-C7-C8 168° | 1.69
- 3: H10-O1-C2-C3 -2°; C2-C3-C4-C5 120°; C5-C6-C7-C8 170° | 2.48
- 4: H10-O1-C2-C3 -175°; C2-C3-C4-C5 -14°; C5-C6-C7-C8 64° | 2.74

### C#CC#CC[C@@H]1CO1

conformer: shape; energy above the lowest (kcal/mol)
- 1: C4-C5-C6-C7 -93°; 0.00
- 2: C4-C5-C6-C7 151°; 0.70

### O=C(c1ccc2nc3ncsc3cc2c1)c1ccccn1

conformer: shape | energy above the lowest (kcal/mol)
- 1: O1-C2-C3-C4 17°; O1-C2-C16-C17 23° | 0.00
- 2: O1-C2-C3-C4 152°; O1-C2-C16-C17 -22° | 0.45
- 3: O1-C2-C3-C4 154°; O1-C2-C16-C17 -21° | 0.46

### O=C(Nc1ncon1)[C@@H]1NCCC[C@@H]1CCO

- 1: O1-C2-N3-C4 -1°; C2-N3-C4-N5 -176°; O1-C2-C9-N10 153°; C13-C14-C15-C16 99°; C14-C15-C16-O17 57°; C2 on C9 equatorial; C15 on C14 axial; hydrogen bond O17-H···O1 2.02 Å | 0.00
- 2: O1-C2-N3-C4 178°; C2-N3-C4-N5 -170°; O1-C2-C9-N10 100°; C13-C14-C15-C16 179°; C14-C15-C16-O17 75°; C2 on C9 axial; C15 on C14 equatorial | 1.90
- 3: O1-C2-N3-C4 2°; C2-N3-C4-N5 177°; O1-C2-C9-N10 160°; C13-C14-C15-C16 52°; C14-C15-C16-O17 53°; C2 on C9 equatorial; C15 on C14 axial | 2.25
- 4: O1-C2-N3-C4 6°; C2-N3-C4-N5 -47°; O1-C2-C9-N10 42°; C13-C14-C15-C16 161°; C14-C15-C16-O17 67°; C2 on C9 axial; C15 on C14 equatorial; hydrogen bond N3-H···O17 1.91 Å | 2.30
- 5: O1-C2-N3-C4 170°; C2-N3-C4-N5 43°; O1-C2-C9-N10 94°; C13-C14-C15-C16 179°; C14-C15-C16-O17 74°; C2 on C9 axial; C15 on C14 equatorial | 2.46